Geometry, computed (gas phase, Å, at the energy minimum)

COC(=O)c1cccs1, C6H6O2S

Rotational constants (GHz): 3.388, 0.973, 0.759

15
COC(=O)c1cccs1 C6H6O2S
H 2.6081 2.7558 -0.7086
C 1.9579 1.8989 -0.7856
H 2.4564 1.1849 -2.8073
H -2.9817 -1.4302 1.1120
C -2.1522 -2.0846 0.8588
H -1.7039 -2.4628 1.7735
O -1.1779 -1.3749 0.0865
C 1.0726 1.4746 0.2329
H 0.9462 1.9506 1.1926
C 1.8958 1.0933 -1.8923
C 0.3607 0.3589 -0.1263
S 0.7699 -0.1743 -1.7061
O -0.9326 0.0280 1.8295
H -2.4838 -2.9000 0.2269
C -0.6355 -0.3182 0.7135

COC(=O)c1cnccc1P(C)C, C9H12NO2P

Rotational constants (GHz): 0.905, 0.624, 0.395

25
COC(=O)c1cnccc1P(C)C C9H12NO2P
C 1.3307 0.1483 -2.9979
H -3.4365 0.9531 2.3975
O -2.0540 -0.5703 2.1124
H -3.7713 -0.6266 3.1605
H -0.1365 2.6183 -2.4314
C -3.4060 -0.1259 2.2717
H 1.5532 -0.8955 -3.2153
C 0.6808 -0.3970 -0.2924
H 2.2372 0.6532 -2.6615
H 3.5120 -1.8795 0.8592
C 2.5004 -1.4934 0.8626
H -3.9967 -0.4013 1.4026
H 2.6007 -0.8660 -1.1659
C -0.0333 -0.5457 0.9122
N 1.8299 -1.6165 2.0093
H 1.0037 0.6142 -3.9278
C 1.9787 -0.9118 -0.2858
H -0.6650 2.3989 -0.7585
C -1.4327 -0.0711 1.0348
H 0.0292 -1.2595 2.9317
H 1.0720 2.3596 -1.1597
P -0.0787 0.2916 -1.8247
C 0.0697 2.0956 -1.4973
O -1.9690 0.6792 0.2543
C 0.5816 -1.1520 2.0095

CN(C)c1cc(OC(F)(F)F)ccc1N, C9H11F3N2O

Rotational constants (GHz): 1.150, 0.347, 0.291

26
CN(C)c1cc(OC(F)(F)F)ccc1N C9H11F3N2O
H 1.0731 2.8871 -0.5462
H 0.2908 2.3521 -2.0484
F -3.5075 -3.5783 -0.0569
N 1.3901 0.8633 -1.0052
N 1.5970 1.7420 1.5817
C 0.5477 0.8820 1.2610
H 1.6980 -1.0271 -1.8371
C -1.4358 -0.3627 1.8821
H 1.8641 1.7098 2.5517
C -2.3982 -2.9614 0.3105
C -0.6316 -0.4246 -0.3955
H -2.1563 -0.6784 2.6213
H 0.7048 0.0416 -2.8531
O -2.6128 -1.6383 0.2171
F -1.4051 -3.3791 -0.4795
H 2.4431 0.3226 -2.7051
H -0.2848 0.8408 3.2313
H 2.3874 1.6099 0.9660
C 1.1847 2.2508 -1.4201
H -0.7568 -0.7928 -1.4024
C 0.4142 0.4322 -0.0681
H 2.0506 2.5838 -1.9908
C 1.5567 0.0014 -2.1609
C -1.5325 -0.8173 0.5825
C -0.3881 0.4887 2.2134
F -2.0929 -3.3481 1.5506

C=C(C=O)/C=C/NC(C)=O, C7H9NO2

Rotational constants (GHz): 2.966, 0.614, 0.510

19
C=C(C=O)/C=C/NC(C)=O C7H9NO2
H -1.1523 3.4265 2.0635
N -0.3769 0.1913 1.7491
H -1.5903 2.4266 0.6622
C -0.8539 2.5852 1.4488
O 0.2804 0.7186 -2.3612
H -0.3229 -0.5849 2.3902
H -0.1497 0.8466 -0.2252
H 0.8501 -0.8229 -3.5171
C 0.9695 -2.7140 -1.8867
H 0.1017 2.7995 0.9728
C 0.6113 -1.4862 -1.4621
H 1.0315 -3.5545 -1.2104
H 1.2055 -2.8889 -2.9270
C 0.5749 -0.4455 -2.5169
O -0.9843 1.4115 3.5323
C -0.7525 1.3776 2.3411
C -0.0773 -0.0144 0.4169
C 0.2864 -1.2124 -0.0728
H 0.3489 -2.0596 0.6024

O=C(O)C[C@@H]1NC(=O)NC1=O, C5H6N2O4

Rotational constants (GHz): 1.935, 0.730, 0.564

17
O=C(O)C[C@@H]1NC(=O)NC1=O C5H6N2O4
O -2.3210 2.3202 -1.0685
O -0.8657 -1.8115 1.5932
N -0.0020 2.2355 -1.0181
C 0.9758 1.4639 -0.4498
H 1.8103 -1.0709 0.1902
O 2.1696 1.5912 -0.5541
H -1.8991 0.2527 0.5218
H 0.1692 3.0374 -1.5987
C -1.3000 1.7829 -0.7275
C 0.7396 -0.9968 -0.0008
C 0.2422 0.3911 0.3498
H 0.4129 0.5824 1.4119
C 0.0160 -2.0389 0.8037
H 0.5855 -1.2089 -1.0595
H -0.0571 -3.8819 1.0832
O 0.4611 -3.2761 0.5382
N -1.1372 0.6276 -0.0149